Bonds broken and formed (calculated, isolated molecules, 298.15 K, bond dissociation enthalpies in kJ/mol, ±2 kJ/mol):

N#Cc1ccc(Br)nn1 + hydrogen chloride, Cl -> N#Cc1cc(Cl)c(Br)nn1 + hydrogen, [H][H]: ΔH 76.9 kJ/mol
  broken: C-H in N#Cc1ccc(Br)nn1 474.3, Cl-H in hydrogen chloride, Cl 431.1
  formed: C-Cl in N#Cc1cc(Cl)c(Br)nn1 393.1, H-H in hydrogen, [H][H] 435.4

N#Cc1ccc(CO)nn1 + ammonia, N -> N#Cc1ccc(CN)nn1 + water, O: ΔH -14.5 kJ/mol
  broken: C-O in N#Cc1ccc(CO)nn1 348.7, N-H in ammonia, N 448.6
  formed: C-N in N#Cc1ccc(CN)nn1 315.4, O-H in water, O 496.4